Effects of one substituent, calculated (isolated molecules, 298.15 K, ±3 kJ/mol)

**Bond dissociation enthalpy**

substituent      molecule                         product                         bond dissociation enthalpy (kJ/mol)
phenyl           NCc1ccccc1-c1ccccc1              NCc1cc[c]cc1-c1ccccc1 + [H]     471.5
hydroxy          NCc1ccccc1O                      NCc1cc[c]cc1O + [H]             470.8
mercapto         NCc1ccccc1S                      NCc1cc[c]cc1S + [H]             471.7
formyl           NCc1ccccc1C=O                    NCc1cc[c]cc1C=O + [H]           474.2
tert-butyl       CC(C)(C)c1ccccc1CN               CC(C)(C)c1c[c]ccc1CN + [H]      470.8
acetyl           CC(=O)c1ccccc1CN                 CC(=O)c1c[c]ccc1CN + [H]        473.2
acetamido        CC(=O)Nc1ccccc1CN                CC(=O)Nc1c[c]ccc1CN + [H]       471.0
chloro           NCc1ccccc1Cl                     NCc1cc[c]cc1Cl + [H]            473.4
methoxycarbonyl  COC(=O)c1ccccc1CN                COC(=O)c1c[c]ccc1CN + [H]       473.5
trifluoromethyl  NCc1ccccc1C(F)(F)F               NCc1cc[c]cc1C(F)(F)F + [H]      475.0
ethyl            CCc1ccccc1CN                     CCc1c[c]ccc1CN + [H]            470.1
H                aminomethylbenzene (NCc1ccccc1)  NCc1cc[c]cc1 + [H]              471.9
methoxy          COc1ccccc1CN                     COc1c[c]ccc1CN + [H]            471.1
isopropyl        CC(C)c1ccccc1CN                  CC(C)c1c[c]ccc1CN + [H]         470.4
fluoro           NCc1ccccc1F                      NCc1cc[c]cc1F + [H]             473.6
bromo            NCc1ccccc1Br                     NCc1cc[c]cc1Br + [H]            473.0
amino            NCc1ccccc1N                      NCc1cc[c]cc1N + [H]             470.2
dimethylamino    CN(C)c1ccccc1CN                  CN(C)c1c[c]ccc1CN + [H]         470.0
methylsulfonyl   CS(=O)(=O)c1ccccc1CN             CS(=O)(=O)c1c[c]ccc1CN + [H]    474.6
methyl           Cc1ccccc1CN                      Cc1c[c]ccc1CN + [H]             471.0
cyclopropyl      NCc1ccccc1C1CC1                  NCc1cc[c]cc1C1CC1 + [H]         469.6
aminomethyl      NCc1ccccc1CN                     NCc1c[c]ccc1CN + [H]            471.9
vinyl            C=Cc1ccccc1CN                    C=Cc1c[c]ccc1CN + [H]           471.3
ethynyl          C#Cc1ccccc1CN                    C#Cc1c[c]ccc1CN + [H]           473.3
cyano            N#Cc1ccccc1CN                    N#Cc1c[c]ccc1CN + [H]           475.4
nitro            NCc1ccccc1[N+](=O)[O-]           NCc1cc[c]cc1[N+](=O)[O-] + [H]  476.0
benzyl           NCc1ccccc1Cc1ccccc1              NCc1cc[c]cc1Cc1ccccc1 + [H]     471.2
hydroxymethyl    NCc1ccccc1CO                     NCc1cc[c]cc1CO + [H]            471.4
acetoxy          CC(=O)Oc1ccccc1CN                CC(=O)Oc1c[c]ccc1CN + [H]       473.6
methylthio       CSc1ccccc1CN                     CSc1c[c]ccc1CN + [H]            471.9
carbamoyl        NCc1ccccc1C(N)=O                 NCc1cc[c]cc1C(N)=O + [H]        472.5
carboxy          NCc1ccccc1C(=O)O                 NCc1cc[c]cc1C(=O)O + [H]        473.2

**Hydrolysis of the C(=O)-N bond with O**

substituent  molecule                      product                           reaction enthalpy (kJ/mol)
methyl       CC(Cc1ccccc1)NC(=O)c1ccccc1   CC(N)Cc1ccccc1 + O=C(O)c1ccccc1   23.8
fluoro       O=C(NC(F)Cc1ccccc1)c1ccccc1   NC(F)Cc1ccccc1 + O=C(O)c1ccccc1   5.6
amino        NC(Cc1ccccc1)NC(=O)c1ccccc1   NC(N)Cc1ccccc1 + O=C(O)c1ccccc1   25.6
chloro       O=C(NC(Cl)Cc1ccccc1)c1ccccc1  NC(Cl)Cc1ccccc1 + O=C(O)c1ccccc1  7.4
bromo        O=C(NC(Br)Cc1ccccc1)c1ccccc1  NC(Br)Cc1ccccc1 + O=C(O)c1ccccc1  7.5
hydroxy      O=C(NC(O)Cc1ccccc1)c1ccccc1   NC(O)Cc1ccccc1 + O=C(O)c1ccccc1   22.5
H            O=C(NCCc1ccccc1)c1ccccc1      NCCc1ccccc1 + O=C(O)c1ccccc1      27.6
mercapto     O=C(NC(S)Cc1ccccc1)c1ccccc1   NC(S)Cc1ccccc1 + O=C(O)c1ccccc1   19.9